A distorted molecule: calculated positions (Å) and forces (eV/Å, ±0.009); atoms in the order of the SMILES, hydrogens last

# CC#Cc1cccc(C)c1

Energy above the relaxed shape: 0.87 eV

atom x y z Fx Fy Fz
C1 -4.35 0.65 0.48 1.04 -1.19 -3.02
C2 -2.91 0.34 0.45 -2.14 0.51 -0.17
C3 -1.75 0.08 0.38 2.58 -0.41 0.05
C4 -0.31 -0.20 0.36 -0.93 1.71 -2.28
C5 0.21 -1.06 1.27 0.82 -0.86 2.40
C6 1.59 -1.31 1.34 0.11 0.07 -1.69
C7 2.40 -0.80 0.30 -0.13 0.98 -0.37
C8 1.88 0.14 -0.70 -1.88 -1.83 3.39
C9 2.69 0.72 -1.70 4.04 -1.58 -2.57
C10 0.51 0.44 -0.64 1.01 -3.06 3.24
H11 -4.62 1.33 -0.36 0.22 -0.76 0.26
H12 -4.92 -0.28 0.42 -0.01 0.44 0.02
H13 -4.57 1.19 1.30 -0.83 1.37 2.88
H14 -0.43 -1.44 2.09 0.35 0.13 -0.78
H15 1.99 -1.99 2.10 -0.01 0.31 -0.24
H16 3.49 -1.01 0.25 -0.88 0.08 0.19
H17 2.32 1.64 -2.08 -0.19 0.84 -0.31
H18 2.75 -0.03 -2.58 -0.23 1.24 0.97
H19 3.81 0.79 -1.42 -1.87 0.24 -0.19
H20 0.07 1.10 -1.28 -1.07 1.77 -1.78

Bond to hydrogen, length, relaxed length, force on H away from its neighbour:
C1–H11 1.11 1.09 -0.71
C1–H12 1.09 1.09 -0.37
C1–H13 1.01 1.08 3.26
C5–H14 1.11 1.07 -0.82
C6–H15 1.10 1.07 -0.36
C7–H16 1.11 1.08 -0.89
C9–H17 1.06 1.09 0.90
C9–H18 1.16 1.09 -1.55
C9–H19 1.16 1.09 -1.84
C10–H20 1.02 1.08 2.73